## Chain link cut from silicon carbide, C49H104Si47, heated, 1.5 ps at each temperature, computed

temperature (K)  bonds left from before heating  pieces  outcome
300              100%                            1       holds its shape
700              100%                            1       holds its shape
1100             100%                            1       holds its shape
1600             100%                            1       holds its shape
2200             99%                             1       holds its shape

---

## Horse cut from silicon, H36Si30, heated, 1.5 ps at each temperature

temperature (K)	bonds left from before heating	pieces	outcome
300	100%	1	holds its shape
700	100%	1	holds its shape
1100	100%	1	holds its shape
1600	100%	1	holds its shape
2200	100%	1	holds its shape

---

## Spiral cut from potassium bromide, K23Br23

Root-mean-square spreads of the atoms along three axes (Å): as cut 5.9 × 5.7 × 4.5, relaxed 4.1 × 3.9 × 2.1

Energy released: 25.1 eV, ±2%